Conformers, calculated (isolated molecules, atoms numbered as in the SMILES, hydrogens last, machine-learned potential, ±0.1 kcal/mol):

C/C=C\C=N\[C@H]1CO1

{"conformer": "1", "shape": "C2-C3-C4-N5 -180°; C4-N5-C6-C7 -78°", "energy_above_the_lowest_kcal_per_mol": 0.00}
{"conformer": "2", "shape": "C2-C3-C4-N5 179°; C4-N5-C6-C7 152°", "energy_above_the_lowest_kcal_per_mol": 1.55}
{"conformer": "3", "shape": "C2-C3-C4-N5 -18°; C4-N5-C6-C7 -78°", "energy_above_the_lowest_kcal_per_mol": 2.69}
{"conformer": "4", "shape": "C2-C3-C4-N5 18°; C4-N5-C6-C7 -79°", "energy_above_the_lowest_kcal_per_mol": 2.75}
{"conformer": "5", "shape": "C2-C3-C4-N5 -19°; C4-N5-C6-C7 152°", "energy_above_the_lowest_kcal_per_mol": 3.70}

17
C/C=C\C=N\[C@H]1CO1 conformer 1, 0.00 kcal/mol
C 2.807 0.079 -0.254
C 2.167 -0.159 1.076
C 0.861 -0.331 1.332
C -0.196 -0.316 0.333
N -1.412 -0.488 0.687
C -2.400 -0.451 -0.329
C -2.861 0.816 -0.886
O -2.047 -0.079 -1.662
H 3.411 0.986 -0.222
H 3.482 -0.742 -0.498
H 2.088 0.179 -1.062
H 2.845 -0.200 1.920
H 0.531 -0.498 2.348
H 0.057 -0.160 -0.714
H -3.094 -1.280 -0.271
H -2.358 1.721 -0.568
H -3.881 0.923 -1.230

17
C/C=C\C=N\[C@H]1CO1 conformer 2, 1.55 kcal/mol
C 0.478 -1.504 2.593
C 0.294 -2.156 1.261
C 0.029 -1.559 0.088
C -0.134 -0.129 -0.109
N -0.371 0.344 -1.273
C -0.491 1.754 -1.351
C -0.137 2.412 -2.608
O -1.502 2.225 -2.224
H -0.249 -1.896 3.306
H 1.467 -1.736 2.991
H 0.371 -0.424 2.561
H 0.390 -3.235 1.254
H -0.078 -2.158 -0.806
H -0.048 0.532 0.758
H -0.416 2.308 -0.416
H 0.208 3.437 -2.596
H 0.190 1.788 -3.428

17
C/C=C\C=N\[C@H]1CO1 conformer 3, 2.69 kcal/mol
C -0.801 0.880 -2.191
C -1.297 1.678 -1.032
C -1.120 1.429 0.275
C -0.394 0.317 0.890
N -0.088 -0.762 0.276
C 0.635 -1.743 1.002
C 2.071 -1.608 1.226
O 1.136 -1.453 2.306
H -0.420 1.544 -2.967
H -0.038 0.169 -1.897
H -1.625 0.314 -2.631
H -1.866 2.568 -1.278
H -1.529 2.140 0.982
H -0.125 0.440 1.941
H 0.212 -2.734 0.902
H 2.699 -2.487 1.286
H 2.549 -0.690 0.910

17
C/C=C\C=N\[C@H]1CO1 conformer 4, 2.75 kcal/mol
C -0.457 -0.729 -2.459
C -1.636 -0.779 -1.546
C -1.657 -0.598 -0.216
C -0.530 -0.307 0.672
N 0.596 0.146 0.271
C 1.587 0.394 1.256
C 1.541 1.597 2.081
O 1.266 0.302 2.643
H -0.509 -1.545 -3.180
H -0.466 0.203 -3.028
H 0.479 -0.770 -1.913
H -2.590 -0.997 -2.015
H -2.607 -0.709 0.291
H -0.698 -0.484 1.735
H 2.550 -0.024 0.995
H 2.457 2.060 2.423
H 0.675 2.241 1.990

O=CCC(=O)OC[N+](=O)[O-]

{"conformer": "1", "shape": "O1-C2-C3-C4 -1°; C2-C3-C4-O5 100°; C3-C4-O6-C7 179°; C4-O6-C7-N8 81°; O6-C7-N8-O9 178°", "energy_above_the_lowest_kcal_per_mol": 0.00}
{"conformer": "2", "shape": "O1-C2-C3-C4 -137°; C2-C3-C4-O5 -12°; C3-C4-O6-C7 172°; C4-O6-C7-N8 -78°; O6-C7-N8-O9 5°", "energy_above_the_lowest_kcal_per_mol": 0.12}
{"conformer": "3", "shape": "O1-C2-C3-C4 -142°; C2-C3-C4-O5 -117°; C3-C4-O6-C7 -172°; C4-O6-C7-N8 78°; O6-C7-N8-O9 -4°", "energy_above_the_lowest_kcal_per_mol": 0.59}
{"conformer": "4", "shape": "O1-C2-C3-C4 -146°; C2-C3-C4-O5 -5°; C3-C4-O6-C7 -176°; C4-O6-C7-N8 79°; O6-C7-N8-O9 175°", "energy_above_the_lowest_kcal_per_mol": 0.60}

15
O=CCC(=O)OC[N+](=O)[O-] conformer 1, 0.00 kcal/mol
O 2.368 -0.585 -1.438
C 1.414 -1.016 -2.032
C -0.016 -0.638 -1.716
C -0.080 0.311 -0.558
O -0.222 1.497 -0.621
O 0.077 -0.365 0.615
C 0.053 0.432 1.749
N -1.368 0.761 2.150
O -1.460 1.425 3.166
O -2.281 0.352 1.462
H 1.534 -1.724 -2.867
H -0.454 -0.164 -2.594
H -0.578 -1.546 -1.499
H 0.542 1.390 1.608
H 0.471 -0.130 2.575

15
O=CCC(=O)OC[N+](=O)[O-] conformer 2, 0.12 kcal/mol
O -2.719 -1.390 -2.432
C -1.739 -0.757 -2.130
C -0.848 -1.149 -0.976
C -0.440 0.030 -0.146
O -0.581 1.184 -0.429
O 0.144 -0.388 1.016
C 0.713 0.626 1.773
N 2.051 1.032 1.195
O 2.411 0.530 0.149
O 2.656 1.854 1.858
H -1.434 0.137 -2.692
H -1.328 -1.909 -0.363
H 0.075 -1.580 -1.376
H 0.120 1.535 1.788
H 0.918 0.245 2.765

15
O=CCC(=O)OC[N+](=O)[O-] conformer 3, 0.59 kcal/mol
O 2.743 0.088 -1.872
C 1.632 0.435 -1.570
C 1.351 1.315 -0.363
C 0.092 0.893 0.332
O -0.912 1.529 0.463
O 0.229 -0.388 0.800
C -0.934 -0.950 1.301
N -1.831 -1.410 0.171
O -1.496 -1.175 -0.972
O -2.838 -1.989 0.533
H 0.755 0.148 -2.172
H 2.202 1.255 0.311
H 1.218 2.342 -0.700
H -0.677 -1.840 1.860
H -1.534 -0.253 1.877

15
O=CCC(=O)OC[N+](=O)[O-] conformer 4, 0.60 kcal/mol
O 0.063 -2.068 3.212
C 0.634 -1.471 2.335
C 0.086 -0.195 1.741
C 0.390 -0.063 0.280
O 1.062 -0.804 -0.379
O -0.199 1.059 -0.230
C -0.050 1.222 -1.600
N -1.028 0.348 -2.353
O -1.012 0.508 -3.561
O -1.728 -0.419 -1.728
H 1.598 -1.817 1.935
H 0.543 0.654 2.257
H -0.987 -0.130 1.908
H -0.302 2.243 -1.855
H 0.931 0.932 -1.962

COc1ccc([C@H]2[C@@H]3[C@@H](CC(=O)O)[C@H]23)cc1

{"conformer": "1", "shape": "C1-O2-C3-C4 -179°; C5-C6-C7-C8 -138°; C8-C9-C10-C11 -89°; C9-C10-C11-O12 -8°; C10-C11-O13-H27 178°", "energy_above_the_lowest_kcal_per_mol": 0.00}
{"conformer": "2", "shape": "C1-O2-C3-C4 -179°; C5-C6-C7-C8 -126°; C8-C9-C10-C11 -89°; C9-C10-C11-O12 -4°; C10-C11-O13-H27 179°", "energy_above_the_lowest_kcal_per_mol": 0.05}
{"conformer": "3", "shape": "C1-O2-C3-C4 -180°; C5-C6-C7-C8 -125°; C8-C9-C10-C11 159°; C9-C10-C11-O12 6°; C10-C11-O13-H27 -179°", "energy_above_the_lowest_kcal_per_mol": 0.08}
{"conformer": "4", "shape": "C1-O2-C3-C4 179°; C5-C6-C7-C8 59°; C8-C9-C10-C11 -78°; C9-C10-C11-O12 111°; C10-C11-O13-H27 178°", "energy_above_the_lowest_kcal_per_mol": 0.21}
{"conformer": "5", "shape": "C1-O2-C3-C4 179°; C5-C6-C7-C8 -131°; C8-C9-C10-C11 -81°; C9-C10-C11-O12 -86°; C10-C11-O13-H27 -177°", "energy_above_the_lowest_kcal_per_mol": 0.32}